Bond strengths (calculated, gas phase, 298.15 K, machine-learned potential, ±0.02 eV):

C#Cc1cc(F)ccn1:

bond: radicals formed, bond dissociation enthalpy (eV)
C-H: C#Cc1cc(F)c[c]n1 + [H] (hydrogen atom), 4.677
C-H: C#Cc1cc(F)[c]cn1 + [H] (hydrogen atom), 5.039
C-H: C#Cc1[c]c(F)ccn1 + [H] (hydrogen atom), 5.050
C-F: C#Cc1c[c]ccn1 + [F] (fluorine atom), 5.469
C-C: [C]#C + Fc1c[c]ncc1, 5.769
C-H: [C]#Cc1cc(F)ccn1 + [H] (hydrogen atom), 5.803

C#Cc1cc(N)ccn1:

N-H: C#Cc1cc([NH])ccn1 + [H] (hydrogen atom), 4.181
C-N: C#Cc1c[c]ccn1 + [NH2] (amino radical), 4.616
C-H: C#Cc1cc(N)c[c]n1 + [H] (hydrogen atom), 4.655
C-H: C#Cc1cc(N)[c]cn1 + [H] (hydrogen atom), 4.951
C-H: C#Cc1[c]c(N)ccn1 + [H] (hydrogen atom), 4.962
C-H: [C]#Cc1cc(N)ccn1 + [H] (hydrogen atom), 5.736
C-C: [C]#C + Nc1c[c]ncc1, 5.773

C#Cc1cc(O)ccn1:

O-H: C#Cc1cc([O])ccn1 + [H] (hydrogen atom), 4.118
C-H: C#Cc1cc(O)c[c]n1 + [H] (hydrogen atom), 4.663
C-O: C#Cc1c[c]ccn1 + [OH] (hydroxyl radical), 4.887
C-H: C#Cc1cc(O)[c]cn1 + [H] (hydrogen atom), 4.961
C-H: C#Cc1[c]c(O)ccn1 + [H] (hydrogen atom), 4.964
C-H: [C]#Cc1cc(O)ccn1 + [H] (hydrogen atom), 5.755
C-C: [C]#C + Oc1c[c]ncc1, 5.766

C#Cc1ccnc(N)c1:

N-H: C#Cc1ccnc([NH])c1 + [H] (hydrogen atom), 4.149
C-N: C#Cc1c[c]ncc1 + [NH2] (amino radical), 4.575
C-H: C#Cc1c[c]nc(N)c1 + [H] (hydrogen atom), 4.675
C-H: C#Cc1[c]c(N)ncc1 + [H] (hydrogen atom), 4.952
C-H: C#Cc1[c]cnc(N)c1 + [H] (hydrogen atom), 5.022
C-H: [C]#Cc1ccnc(N)c1 + [H] (hydrogen atom), 5.746
C-C: [C]#C + Nc1c[c]ccn1, 6.011

C#Cc1ccnc(S)c1:

C-S: C#Cc1c[c]ncc1 + [SH] (sulfanyl radical), 3.691
S-H: C#Cc1ccnc([S])c1 + [H] (hydrogen atom), 3.754
C-H: C#Cc1c[c]nc(S)c1 + [H] (hydrogen atom), 4.692
C-H: C#Cc1[c]c(S)ncc1 + [H] (hydrogen atom), 4.979
C-H: C#Cc1[c]cnc(S)c1 + [H] (hydrogen atom), 5.005
C-H: [C]#Cc1ccnc(S)c1 + [H] (hydrogen atom), 5.806
C-C: [C]#C + Sc1c[c]ccn1, 6.005

C=Cc1cc(C)ccn1:

C-H: [CH2]c1ccnc(C=C)c1 + [H] (hydrogen atom), 3.935
C-C: C=Cc1c[c]ccn1 + [CH3] (methyl radical), 4.484
C-H: C=[C]c1cc(C)ccn1 + [H] (hydrogen atom), 4.607
C-H: C=Cc1cc(C)c[c]n1 + [H] (hydrogen atom), 4.628
C-H: [CH]=Cc1cc(C)ccn1 + [H] (hydrogen atom), 4.828
C-C: [CH]=C (vinyl radical) + Cc1c[c]ncc1, 4.876
C-H: C=Cc1[c]c(C)ccn1 + [H] (hydrogen atom), 4.889
C-H: C=Cc1cc(C)[c]cn1 + [H] (hydrogen atom), 4.926

C=Cc1cc(S)ccn1:

S-H: C=Cc1cc([S])ccn1 + [H] (hydrogen atom), 3.639
C-S: C=Cc1c[c]ccn1 + [SH] (sulfanyl radical), 3.809
C-H: C=Cc1cc(S)c[c]n1 + [H] (hydrogen atom), 4.628
C-H: C=[C]c1cc(S)ccn1 + [H] (hydrogen atom), 4.797
C-H: [CH]=Cc1cc(S)ccn1 + [H] (hydrogen atom), 4.829
C-C: [CH]=C (vinyl radical) + Sc1c[c]ncc1, 4.879
C-H: C=Cc1[c]c(S)ccn1 + [H] (hydrogen atom), 4.904
C-H: C=Cc1cc(S)[c]cn1 + [H] (hydrogen atom), 4.939